# Conformers, calculated (isolated molecules, atoms numbered as in the SMILES, hydrogens last, ±0.4 kJ/mol)

## Cc1ccc(C(=O)O)cc1Oc1cccc(CCO)c1

conformer,shape,energy above the lowest (kJ/mol)
1,C4-C5-C6-O7 0°; C5-C6-O8-H26 -180°; C9-C10-O11-C12 -106°; C10-O11-C12-C13 -169°; C15-C16-C17-C18 95°,0.0
2,C4-C5-C6-O7 -1°; C5-C6-O8-H26 180°; C9-C10-O11-C12 -97°; C10-O11-C12-C13 1°; C15-C16-C17-C18 -93°,1.2
3,C4-C5-C6-O7 -180°; C5-C6-O8-H26 180°; C9-C10-O11-C12 106°; C10-O11-C12-C13 168°; C15-C16-C17-C18 85°,1.3
4,C4-C5-C6-O7 0°; C5-C6-O8-H26 -180°; C9-C10-O11-C12 -106°; C10-O11-C12-C13 -167°; C15-C16-C17-C18 -88°,5.4
5,C4-C5-C6-O7 2°; C5-C6-O8-H26 -179°; C9-C10-O11-C12 -38°; C10-O11-C12-C13 144°; C15-C16-C17-C18 -95°,5.9

## Cc1ccc(C(=O)O[C@H]2CCCCN[C@@H]3CCCC[C@@H]32)o1

conformer,shape,energy above the lowest (kJ/mol)
1,C4-C5-C6-O7 -179°; C5-C6-O8-C9 -178°; C6-O8-C9-C10 89°; N14 on C15 equatorial; C9 on C20 axial,0.0
2,C4-C5-C6-O7 -1°; C5-C6-O8-C9 -178°; C6-O8-C9-C10 115°; N14 on C15 equatorial; C9 on C20 axial,0.0
3,C4-C5-C6-O7 0°; C5-C6-O8-C9 178°; C6-O8-C9-C10 81°; N14 on C15 axial; C9 on C20 equatorial,1.7
4,C4-C5-C6-O7 -2°; C5-C6-O8-C9 179°; C6-O8-C9-C10 143°; N14 on C15 axial; C9 on C20 equatorial,10.5

## Cc1ccc(C(=O)OCS(C)(=O)=O)cc1

conformer,shape,energy above the lowest (kJ/mol)
1,C4-C5-C6-O7 -173°; C5-C6-O8-C9 -179°; C6-O8-C9-S10 99°; O8-C9-S10-C11 -65°,0.0
2,C4-C5-C6-O7 178°; C5-C6-O8-C9 -180°; C6-O8-C9-S10 -97°; O8-C9-S10-C11 68°,0.1
3,C4-C5-C6-O7 6°; C5-C6-O8-C9 -178°; C6-O8-C9-S10 80°; O8-C9-S10-C11 -101°,2.1
4,C4-C5-C6-O7 4°; C5-C6-O8-C9 174°; C6-O8-C9-S10 -101°; O8-C9-S10-C11 -62°,4.9
5,C4-C5-C6-O7 -175°; C5-C6-O8-C9 -179°; C6-O8-C9-S10 -175°; O8-C9-S10-C11 61°,5.6

## Cc1ccc(C(=O)c2cccc(S(N)(=O)=O)c2)c2c1C[C@H](CN)C2

conformer,shape,energy above the lowest (kJ/mol)
1,C4-C5-C6-O7 147°; C5-C6-C8-C9 151°; C11-C12-S13-N14 -102°; C12-S13-N14-H33 110°; C20-C21-C22-N23 62°,0.0
2,C4-C5-C6-O7 147°; C5-C6-C8-C9 -32°; C11-C12-S13-N14 -96°; C12-S13-N14-H33 118°; C20-C21-C22-N23 177°,0.3
3,C4-C5-C6-O7 -151°; C5-C6-C8-C9 -151°; C11-C12-S13-N14 -87°; C12-S13-N14-H33 -114°; C20-C21-C22-N23 -52°,0.6
4,C4-C5-C6-O7 -39°; C5-C6-C8-C9 -32°; C11-C12-S13-N14 -96°; C12-S13-N14-H33 117°; C20-C21-C22-N23 177°,4.2
5,C4-C5-C6-O7 -39°; C5-C6-C8-C9 -31°; C11-C12-S13-N14 -88°; C12-S13-N14-H33 121°; C20-C21-C22-N23 -61°,4.7

## Cc1ccc(C(C)(C)C)c(F)c1

conformer,shape,energy above the lowest (kJ/mol)
1,C4-C5-C6-C7 0°,0.0
2,C4-C5-C6-C7 179°,10.8

## Cc1ccc(C(C)C)c(C(C)(C)C)c1

conformer,shape,energy above the lowest (kJ/mol)
1,C4-C5-C6-C7 -62°; C5-C9-C10-C11 -180°,0.0
2,C4-C5-C6-C7 -93°; C5-C9-C10-C11 -112°,18.2